**Electron affinities of radicals, calculated (gas phase, 298.15 K, machine-learned potential, ±1.7 kJ/mol)**

| radical | anion | electron affinity (kJ/mol) |
| --- | --- | --- |
| FCC=C[S] | FCC=C[S-] | 238.0 |